Computed geometry (gas phase, Å, at the energy minimum)

CO[C@@](O)(C=O)C[C@@H]1CO1, C6H10O4:

20
C6H10O4
C -1.16 0.83 0.41
H -0.57 3.02 -0.86
H 0.96 -1.59 1.60
H -0.18 -3.82 1.44
H 0.41 2.98 -2.34
C 0.28 -1.76 0.78
H 1.49 -1.01 -0.82
H 1.21 2.99 -0.75
H 0.70 1.52 1.44
C 0.25 0.56 -0.14
C 0.35 2.63 -1.31
O -1.32 1.49 1.40
H -0.22 -1.22 -1.22
H -1.99 0.46 -0.20
O -1.09 -1.91 1.19
O 0.34 1.21 -1.39
C 0.47 -0.91 -0.44
C -0.39 -3.06 0.70
O 1.19 1.01 0.78
H -0.72 -3.42 -0.27

Rotational constants (GHz): 2.469, 0.914, 0.797

CO[C@@](O)(C=O)C[C@H]1CO1, C6H10O4:

20
C6H10O4
H 1.22 1.42 -0.42
C 2.04 -2.20 -0.77
O -0.28 2.29 -1.45
H -2.02 1.35 -1.11
H 1.74 -2.56 -1.74
H -0.26 -1.14 -1.61
C -0.25 -1.06 -0.52
C -1.22 1.59 1.82
C 1.11 -1.39 0.01
H -0.99 -1.75 -0.12
C -0.73 0.34 -0.14
H -2.28 1.65 1.61
O -2.03 0.52 -0.61
H -0.73 2.49 1.45
O 2.21 -0.78 -0.68
H 2.80 -2.77 -0.26
C 0.17 1.44 -0.72
H 1.22 -1.37 1.09
O -0.65 0.41 1.26
H -1.06 1.52 2.89

Rotational constants (GHz): 2.126, 0.922, 0.828

CO[C@@](O)(C=O)CCF, C5H9FO3:

18
C5H9FO3
H -1.71 -0.94 -2.40
C 0.27 0.41 -0.17
O 0.93 1.33 -0.96
H 1.60 -2.02 1.96
F -0.10 -1.08 2.46
O -0.93 2.34 0.58
C -1.27 -0.07 -1.91
H -0.73 0.53 -2.64
C 0.78 -1.50 1.46
H 2.06 -0.67 -0.01
C 1.30 -0.32 0.69
C -0.79 1.14 0.67
H -1.42 0.52 1.31
H 0.49 2.18 -0.82
H 1.77 0.40 1.36
H -2.07 0.53 -1.47
O -0.39 -0.58 -0.92
H 0.23 -2.19 0.82

Rotational constants (GHz): 2.109, 1.254, 1.090

COC(O)(CB(O)O)OC, C4H11BO5:

21
C4H11BO5
H -1.29 2.21 0.96
H 1.80 1.57 -1.46
O -1.55 -0.43 -0.75
O -0.23 1.31 -1.12
H 0.79 3.02 -1.37
H -2.03 0.25 -1.24
H 1.73 -0.46 -0.33
C -0.33 0.12 -0.38
H 0.83 -1.04 -1.73
H 0.89 -4.17 0.03
O 0.07 -2.36 1.35
H 1.21 2.15 0.11
O 1.02 -3.40 -0.53
C -1.32 1.25 1.47
B 0.59 -2.26 0.10
C 0.78 -0.88 -0.66
H -1.15 1.38 2.53
O -0.29 0.39 1.00
H -0.19 -1.48 1.65
H -2.30 0.79 1.31
C 0.97 2.04 -0.94

Rotational constants (GHz): 2.053, 0.910, 0.776

CO[C@@](O)(CB(O)O)c1ccc(Cl)cc1, C9H12BClO4:

27
C9H12BClO4
Cl 0.83 -3.86 3.65
C -0.34 0.35 -0.50
O -1.69 0.26 -0.87
H -1.38 -3.55 1.90
C 0.48 -2.65 2.46
H -1.80 0.80 -1.66
H 1.61 0.12 -1.36
H -0.49 3.07 1.33
H -0.90 2.42 -3.75
H 0.34 -0.77 -2.19
H -0.66 1.42 1.96
H -1.88 -1.81 0.20
C 1.38 -1.61 2.26
C 1.09 -0.65 1.30
H -1.87 2.07 0.84
B 0.40 1.38 -2.73
H 2.27 1.92 -2.87
O -0.87 1.66 -3.16
C -0.69 -2.73 1.73
C -0.08 -0.71 0.55
O -0.02 1.64 -0.01
O 1.41 2.14 -3.24
C -0.97 -1.76 0.77
C 0.58 0.18 -1.71
H 1.78 0.18 1.15
C -0.81 2.06 1.09
H 2.29 -1.56 2.85

Rotational constants (GHz): 1.333, 0.232, 0.229

CO[C@@](O)(CBr)C(F)F, C4H7BrF2O2:

16
C4H7BrF2O2
C -0.46 1.04 1.71
C 1.40 -0.62 -0.94
C 0.12 -0.34 -0.14
H 0.05 1.54 2.52
H -1.06 0.22 2.10
H -1.19 -0.54 -1.82
C -1.01 0.16 -1.02
H 1.92 0.29 -1.22
F 2.22 -1.38 -0.17
H 0.36 -1.98 0.83
O 0.55 0.56 0.83
O -0.38 -1.53 0.41
H -1.91 0.29 -0.42
Br -0.60 1.87 -1.82
H -1.10 1.76 1.20
F 1.10 -1.34 -2.04

Rotational constants (GHz): 1.556, 0.799, 0.632